A relaxed molecule: calculated positions (Å); atoms in no particular order

{"atoms": ["O", "O", "C", "O", "O", "H", "C", "H", "S", "H", "H", "H", "C", "H"],
 "positions": [[1.703, -0.285, 1.161], [-2.41, 0.443, -1.009], [1.928, -0.659, 0.041], [-0.177, 1.509, -0.966], [-0.453, -0.873, -0.48], [-1.931, 0.036, 1.68], [0.872, -0.99, -0.979], [2.961, -0.793, -0.327], [-1.12, 0.579, -0.435], [1.022, -0.359, -1.855], [-1.775, 1.794, 1.411], [0.987, -2.03, -1.282], [-1.296, 0.826, 1.292], [-0.312, 0.805, 1.746]]}

Bonds of each atom but hydrogen, with their lengths:
O1: C3 1.202
O2: S9 1.418
C3: O1 1.202, C7 1.505, H8 1.105
O4: S9 1.427
O5: C7 1.421, S9 1.599
C7: C3 1.505, O5 1.421, H10 1.090, H12 1.089
S9: O2 1.418, O4 1.427, O5 1.599, C13 1.753
C13: H6 1.085, S9 1.753, H11 1.087, H14 1.084

Double bonds: O1=C3, O2=S9, O4=S9

SMILES: CS(=O)(=O)OCC=O

Atoms in the order of the SMILES: C13, S9, O4, O2, O5, C7, C3, O1